Bond dissociation enthalpies (calculated, gas phase, 298.15 K, from a machine-learned potential, ±0.5 kcal/mol):

CCCCc1cccc(OC)c1:

| bond | radicals formed | bond dissociation enthalpy (kcal/mol) |
| --- | --- | --- |
| C-H | CCCCc1[c]ccc(OC)c1 + [H] | 113.5 |
| C-H | CCCCc1cc[c]c(OC)c1 + [H] | 112.8 |
| C-H | CCCCc1[c]c(OC)ccc1 + [H] | 112.4 |
| C-H | CCCCc1c[c]cc(OC)c1 + [H] | 112.2 |
| C-C | [CH2]CCC + COc1c[c]ccc1 | 102.5 |
| C-O | CCCCc1c[c]ccc1 + C[O] | 101.6 |
| C-H | [CH2]CCCc1cccc(OC)c1 + [H] | 101.4 |
| C-H | CC[CH]Cc1cccc(OC)c1 + [H] | 99.2 |
| C-H | C[CH]CCc1cccc(OC)c1 + [H] | 98.7 |
| C-H | [CH2]Oc1cccc(CCCC)c1 + [H] | 97.5 |
| C-C | [CH3] + [CH2]CCc1cccc(OC)c1 | 89.5 |
| C-C | [CH2]C + [CH2]Cc1cccc(OC)c1 | 89.0 |
| C-H | CCC[CH]c1cccc(OC)c1 + [H] | 87.9 |
| C-C | [CH2]CC + [CH2]c1cccc(OC)c1 | 77.1 |
| C-O | CCCCc1cccc([O])c1 + [CH3] | 64.6 |

CC(N)CC(C)(C)C:

| bond | radicals formed | bond dissociation enthalpy (kcal/mol) |
| --- | --- | --- |
| C-H | [CH2]C(N)CC(C)(C)C + [H] | 101.6 |
| C-H | [CH2]C(C)(C)CC(C)N + [H] | 100.8 |
| N-H | CC([NH])CC(C)(C)C + [H] | 99.4 |
| C-H | CC(N)[CH]C(C)(C)C + [H] | 98.5 |
| C-H | C[C](N)CC(C)(C)C + [H] | 89.3 |
| C-C | C[C](C)CC(C)N + [CH3] | 84.7 |
| C-C | [CH2]C(C)N + C[C](C)C | 84.7 |
| C-N | C[CH]CC(C)(C)C + [NH2] | 83.8 |
| C-C | [CH3] + CC(C)(C)C[CH]N | 80.9 |
| C-C | C[CH]N + [CH2]C(C)(C)C | 80.5 |